**Calculated isomers (gas phase, 298.15 K)**

**C6H11NO (±0.18 kcal/mol)**

isomer,relative enthalpy (kcal/mol)
CCC/N=C/CC=O,0.0
CCC/N=C\CC=O,4.2

**C5H8OS (±0.17 kcal/mol)**

isomer,relative enthalpy (kcal/mol)
S[C@@H]1O[C@H]1C1CC1,0.0
S[C@@H]1O[C@@H]1C1CC1,0.6

**C12H13NO3 (±0.7 kcal/mol)**

isomer,relative enthalpy (kcal/mol)
CC(=O)NC(=O)CC(=O)Cc1ccccc1,0.0
COC(=O)C/C=C\c1cccc(C(N)=O)c1,8.5
Cc1ccc([C@@](O)(C#N)CCC(=O)O)cc1,9.0
Cc1ccc(CC(=O)/N=C\CC(=O)O)cc1,10.8
O=C(O)CC(=O)Nc1cccc(C2CC2)c1,12.5
C=Cc1cccc(NC(=O)CC(=O)OC)c1,14.5
NC(=O)c1cccc(C(=O)OCC2CC2)c1,17.1
COC(=O)[C@@H]1C(=O)N[C@H]1c1ccc(C)cc1,18.5
COc1ccc(C[C@@H](C#N)OC(C)=O)cc1,29.5
COC(=O)c1cc2ccc(N(C)C)cc2o1,32.1
C=C[C@@H](N/C=C\C(=O)O)Oc1ccccc1,33.6
Cc1ccc([C@@H]2CC[C@H]([N+](=O)[O-])C2=O)cc1,78.3

**C7H13NOS (±0.2 kcal/mol)**

isomer,relative enthalpy (kcal/mol)
O/N=C/[C@@H]1CCCCSC1,0.0
O/N=C\[C@@H]1CCCCSC1,0.7

**C8H12O2S (±0.2 kcal/mol)**

isomer,relative enthalpy (kcal/mol)
COC(=O)[C@@H]1C[C@H]1/C=C\SC,0.0
COC(=O)[C@@H]1C[C@@H]1/C=C\SC,0.1
COC(=O)[C@@H]1C[C@H]1/C=C/SC,0.4
COC(=O)[C@@H]1C[C@@H]1/C=C/SC,0.6

**C16H23N3OS (±0.3 kcal/mol)**

isomer,relative enthalpy (kcal/mol)
CC(=O)N[C@H]1CC[C@H]([C@@H](C)c2ncc3c(n2)SCC3)CC1,0.0
CC(=O)N[C@H]1CC[C@@H]([C@@H](C)c2ncc3c(n2)SCC3)CC1,0.7